Bond strengths (computed, gas phase, 298.15 K, from a machine-learned potential, ±2 kJ/mol)

CC(=O)OCNCS(C)(=O)=O:

bond	radicals formed	bond dissociation enthalpy (kJ/mol)
C-H	[CH2]S(=O)(=O)CNCOC(C)=O + hydrogen atom, [H]	440
N-H	CC(=O)OC[N]CS(C)(=O)=O + hydrogen atom, [H]	422
C-O	acetyl radical, C[C]=O + CS(=O)(=O)CNC[O]	421
C-H	CC(=O)O[CH]NCS(C)(=O)=O + hydrogen atom, [H]	421
C-H	[CH2]C(=O)OCNCS(C)(=O)=O + hydrogen atom, [H]	412
C-C	methyl radical, [CH3] + CS(=O)(=O)CNCO[C]=O	395
C-H	CC(=O)OCN[CH]S(C)(=O)=O + hydrogen atom, [H]	387
C-N	CC(=O)OC[NH] + [CH2]S(C)(=O)=O	377
C-N	[CH2]OC(C)=O + CS(=O)(=O)C[NH]	374
C-O	CC([O])=O + [CH2]NCS(C)(=O)=O	362
C-S	CC(=O)OCNC[S](=O)=O + methyl radical, [CH3]	292
C-S	[CH2]NCOC(C)=O + C[S](=O)=O	274

CC(=O)OCNC[N+](=O)[O-]:

bond	radicals formed	bond dissociation enthalpy (kJ/mol)
N-H	CC(=O)OC[N]C[N+](=O)[O-] + hydrogen atom, [H]	437
C-O	acetyl radical, C[C]=O + [O]CNC[N+](=O)[O-]	415
C-H	CC(=O)O[CH]NC[N+](=O)[O-] + hydrogen atom, [H]	408
C-H	[CH2]C(=O)OCNC[N+](=O)[O-] + hydrogen atom, [H]	402
C-C	methyl radical, [CH3] + O=[C]OCNC[N+](=O)[O-]	397
C-N	CC(=O)OC[NH] + [CH2][N+](=O)[O-]	371
C-N	[CH2]OC(C)=O + [NH]C[N+](=O)[O-]	369
C-H	CC(=O)OCN[CH][N+](=O)[O-] + hydrogen atom, [H]	361
C-O	CC([O])=O + [CH2]NC[N+](=O)[O-]	361
C-N	[CH2]NCOC(C)=O + O=[N+][O-]	233